Computed bond strengths (isolated molecules, 298.15 K, machine-learned potential, ±0.5 kcal/mol):

CC(=O)c1cocc1O

| bond | radicals formed | bond dissociation enthalpy (kcal/mol) |
| --- | --- | --- |
| O-H | CC(=O)c1cocc1[O] + [H] | 87.2 |
| C-C | [CH3] + O=[C]c1cocc1O | 88.2 |
| C-H | [CH2]C(=O)c1cocc1O + [H] | 96.7 |
| C-C | C[C]=O + Oc1[c]coc1 | 111.6 |
| C-H | CC(=O)c1[c]occ1O + [H] | 118.6 |
| C-O | CC(=O)c1[c]coc1 + [OH] | 119.2 |
| C-H | CC(=O)c1co[c]c1O + [H] | 122.2 |

C#Cc1ncsn1

| bond | radicals formed | bond dissociation enthalpy (kcal/mol) |
| --- | --- | --- |
| C-H | C#Cc1n[c]sn1 + [H] | 112.9 |
| C-H | [C]#Cc1ncsn1 + [H] | 134.2 |
| C-C | [C]#C + [c]1ncsn1 | 137.7 |

O=C(O)c1noc(O)n1

| bond | radicals formed | bond dissociation enthalpy (kcal/mol) |
| --- | --- | --- |
| O-H | [O]c1nc(C(=O)O)no1 + [H] | 91.5 |
| C-C | O=[C]O + Oc1n[c]no1 | 105.3 |
| C-O | O=[C]c1noc(O)n1 + [OH] | 109.3 |
| O-H | [O]C(=O)c1noc(O)n1 + [H] | 111.2 |
| C-O | O=C(O)c1n[c]on1 + [OH] | 123.9 |

C=CC1C=CC(S)C=C1

| bond | radicals formed | bond dissociation enthalpy (kcal/mol) |
| --- | --- | --- |
| C-S | C=CC1C=C[CH]C=C1 + [SH] | 51.6 |
| C-H | C=C[C]1C=CC(S)C=C1 + [H] | 66.8 |
| C-H | C=CC1C=C[C](S)C=C1 + [H] | 74.4 |
| C-C | [CH]=C + SC1C=C[CH]C=C1 | 74.6 |
| S-H | C=CC1C=CC([S])C=C1 + [H] | 88.2 |
| C-H | C=[C]C1C=CC(S)C=C1 + [H] | 108.8 |
| C-H | C=CC1[C]=CC(S)C=C1 + [H] | 110.4 |
| C-H | C=CC1C=[C]C(S)C=C1 + [H] | 111.1 |
| C-H | [CH]=CC1C=CC(S)C=C1 + [H] | 111.3 |

NCc1csc(S)n1

| bond | radicals formed | bond dissociation enthalpy (kcal/mol) |
| --- | --- | --- |
| C-N | [NH2] + [CH2]c1csc(S)n1 | 74.0 |
| S-H | NCc1csc([S])n1 + [H] | 78.7 |
| C-H | N[CH]c1csc(S)n1 + [H] | 80.1 |
| C-S | NCc1cs[c]n1 + [SH] | 86.6 |
| C-C | [CH2]N + Sc1n[c]cs1 | 99.5 |
| N-H | [NH]Cc1csc(S)n1 + [H] | 100.8 |
| C-H | NCc1[c]sc(S)n1 + [H] | 118.6 |

O=CC(O)C(O)CO

| bond | radicals formed | bond dissociation enthalpy (kcal/mol) |
| --- | --- | --- |
| C-C | O=C[CH]O + O[CH]CO | 69.1 |
| C-C | [CH]=O + O[CH]C(O)CO | 79.9 |
| C-H | O=C[C](O)C(O)CO + [H] | 81.2 |
| C-C | O=CC(O)[CH]O + [CH2]O | 85.4 |
| C-O | O=C[CH]C(O)CO + [OH] | 89.5 |
| C-H | O=[C]C(O)C(O)CO + [H] | 92.6 |
| C-H | O=CC(O)[C](O)CO + [H] | 94.4 |
| C-H | O=CC(O)C(O)[CH]O + [H] | 96.4 |
| C-O | [CH2]C(O)C(O)C=O + [OH] | 96.6 |
| C-O | O=CC(O)[CH]CO + [OH] | 99.2 |
| O-H | [O]CC(O)C(O)C=O + [H] | 107.0 |
| O-H | [O]C(CO)C(O)C=O + [H] | 109.9 |
| O-H | [O]C(C=O)C(O)CO + [H] | 111.5 |

CC(C)CC(CN)=NO

| bond | radicals formed | bond dissociation enthalpy (kcal/mol) |
| --- | --- | --- |
| N-O | CC(C)CC(=[N])CN + [OH] | 61.9 |
| C-N | [CH2]C(CC(C)C)=NO + [NH2] | 72.7 |
| C-C | C[CH]C + [CH2]C(CN)=NO | 75.3 |
| C-H | CC(C)CC([CH]N)=NO + [H] | 77.9 |
| O-H | CC(C)CC(CN)=N[O] + [H] | 84.4 |
| C-H | CC(C)[CH]C(CN)=NO + [H] | 88.0 |
| C-C | CC(C)C[C]=NO + [CH2]N | 88.7 |
| C-C | [CH3] + C[CH]CC(CN)=NO | 88.7 |
| C-C | [CH2]C(C)C + NC[C]=NO | 96.5 |
| C-H | C[C](C)CC(CN)=NO + [H] | 97.1 |
| N-H | CC(C)CC(C[NH])=NO + [H] | 100.6 |
| C-H | [CH2]C(C)CC(CN)=NO + [H] | 101.9 |

Sc1ccnc(S)n1

| bond | radicals formed | bond dissociation enthalpy (kcal/mol) |
| --- | --- | --- |
| C-S | [SH] + Sc1n[c]ccn1 | 85.6 |
| C-S | Sc1ccn[c]n1 + [SH] | 87.4 |
| S-H | [S]c1ccnc(S)n1 + [H] | 89.4 |
| S-H | [S]c1nccc(S)n1 + [H] | 89.7 |
| C-H | Sc1c[c]nc(S)n1 + [H] | 107.5 |
| C-H | Sc1[c]cnc(S)n1 + [H] | 115.6 |